## Computed reaction energies (gas phase, 298.15 K, ±2 kJ/mol)

reaction: type | ΔH (kJ/mol) | ΔG (kJ/mol)
- CSC1CS1 + chlorine, ClCl -> ClCSC1CS1 + hydrogen chloride, Cl: chlorination of a saturated carbon | -113.4 | -110.7
- CSC1CS1 + chlorine, ClCl -> CSC1SC1Cl + hydrogen chloride, Cl: chlorination of a saturated carbon | -112.2 | -110.8
- CSC1CS1 + hydrogen peroxide, OO -> CSC1CS1=O + water, O: oxidation of the sulfur atom with hydrogen peroxide | -209.7 | -205.6
- CSC1CS1 + hydrogen peroxide, OO -> CS(=O)C1CS1 + water, O: oxidation of the sulfur atom with hydrogen peroxide | -215.5 | -209.3
- FC(F)(F)OC1CS1 + hydrogen peroxide, OO -> O=S1CC1OC(F)(F)F + water, O: oxidation of the sulfur atom with hydrogen peroxide | -196.0 | -191.6
- FC(F)(F)OC1CS1 + chlorine, ClCl -> FC(F)(F)OC1SC1Cl + hydrogen chloride, Cl: chlorination of a saturated carbon | -108.7 | -106.6
- FC(F)(F)OC1CS1 + chlorine, ClCl -> FC(F)(F)OC1(Cl)CS1 + hydrogen chloride, Cl: chlorination of a saturated carbon | -99.0 | -95.2
- FC1CS1 + hydrogen peroxide, OO -> O=S1CC1F + water, O: oxidation of the sulfur atom with hydrogen peroxide | -192.8 | -188.8
- FC1CS1 + chlorine, ClCl -> FC1(Cl)CS1 + hydrogen chloride, Cl: chlorination of a saturated carbon | -109.7 | -107.1
- FC1CS1 + chlorine, ClCl -> FC1SC1Cl + hydrogen chloride, Cl: chlorination of a saturated carbon | -110.9 | -109.3
- N#CC1CS1 + chlorine, ClCl -> N#CC1SC1Cl + hydrogen chloride, Cl: chlorination of a saturated carbon | -106.5 | -104.9
- N#CC1CS1 + methane, C -> hydrogen cyanide, C#N + CC1CS1: exchange of groups with methane | 17.5 | 16.2
- N#CC1CS1 + chlorine, ClCl -> N#CC1(Cl)CS1 + hydrogen chloride, Cl: chlorination of a saturated carbon | -95.3 | -93.0
- N#CC1CS1 + water, O -> NC(=O)C1CS1: addition of water to the C≡N bond | -93.0 | -45.5
- N#CC1CS1 + hydrogen peroxide, OO -> N#CC1CS1=O + water, O: oxidation of the sulfur atom with hydrogen peroxide | -200.7 | -196.3
- NC(=O)C1CS1 + hydrogen peroxide, OO -> NC(=O)C1CS1=O + water, O: oxidation of the sulfur atom with hydrogen peroxide | -211.9 | -205.1
- NC(=O)C1CS1 + methane, C -> CC1CS1 + formamide, NC=O: exchange of groups with methane | 34.3 | 24.4
- NC(=O)C1CS1 + chlorine, ClCl -> NC(=O)C1SC1Cl + hydrogen chloride, Cl: chlorination of a saturated carbon | -105.8 | -103.7
- NC(=O)C1CS1 + chlorine, ClCl -> NC(=O)C1(Cl)CS1 + hydrogen chloride, Cl: chlorination of a saturated carbon | -107.1 | -105.1
- NC(=O)C1CS1 + water, O -> ammonia, N + O=C(O)C1CS1: hydrolysis of the C(=O)-N bond | 13.4 | 13.0
- NC1CS1 + hydrogen peroxide, OO -> NC1CS1=O + water, O: oxidation of the sulfur atom with hydrogen peroxide | -211.3 | -206.5
- NC1CS1 + chlorine, ClCl -> NC1(Cl)CS1 + hydrogen chloride, Cl: chlorination of a saturated carbon | -114.7 | -112.4
- NC1CS1 + chlorine, ClCl -> NC1SC1Cl + hydrogen chloride, Cl: chlorination of a saturated carbon | -116.3 | -114.1